**Deprotonation enthalpies of N#Cc1cc(C(F)(F)F)[nH]n1, computed (isolated molecules, 298.15 K, machine-learned potential, ±0.5 kcal/mol)**

ion formed: atom | deprotonation enthalpy (kcal/mol)
N#Cc1cc(C(F)(F)F)[n-]n1: N | 320.9